**Tautomers (calculated, isolated molecules, 298.15 K, from a machine-learned potential, ±0.02 eV)**

tautomer A: tautomer B; ΔH (A to B) (eV); ΔG (A to B) (eV)
- CSC1C=C(O)N(CN)C1: CSC1CC(=O)N(CN)C1; -0.982; -1.036